A distorted molecule: calculated positions (Å) and forces (eV/Å, ±0.009); atoms in the order of the SMILES, hydrogens last

N#CC[C@](O)(C#N)Oc1ccccc1

Energy above the relaxed shape: 1.649 eV

Positions:
N1 -1.336 -3.599 -2.097
C2 -1.092 -3.223 -1.063
C3 -0.648 -2.911 0.315
C4 0.250 -1.639 0.314
O5 1.305 -1.856 -0.545
C6 0.749 -1.485 1.629
N7 1.051 -1.250 2.689
O8 -0.625 -0.596 -0.200
C9 -0.257 0.670 -0.185
C10 -1.321 1.608 -0.281
C11 -0.973 3.013 -0.270
C12 0.340 3.334 -0.113
C13 1.330 2.447 0.101
C14 1.073 1.143 0.079
H15 -1.499 -2.791 0.969
H16 -0.138 -3.757 0.688
H17 1.033 -1.989 -1.392
H18 -2.272 1.306 -0.438
H19 -1.721 3.644 -0.343
H20 0.561 4.460 -0.071
H21 2.484 2.767 0.286
H22 1.856 0.454 0.115

Forces:
N1 -0.855 -0.988 -3.422
C2 1.050 0.997 4.017
C3 -1.004 1.032 -0.852
C4 -1.934 -1.156 -3.269
O5 2.262 0.906 3.931
C6 -0.379 0.664 -1.501
N7 0.997 0.451 3.351
O8 0.198 -3.370 0.811
C9 0.356 3.821 1.072
C10 4.559 1.841 0.100
C11 2.075 -6.142 0.261
C12 -0.376 5.169 0.294
C13 4.570 1.572 0.597
C14 -2.411 -2.756 -0.914
H15 -0.343 0.324 0.011
H16 0.973 -0.745 0.285
H17 -1.554 -0.587 -3.696
H18 -2.798 -1.005 -0.326
H19 -3.190 3.335 -0.422
H20 -0.109 -1.805 -0.116
H21 -3.105 -0.545 -0.509
H22 1.016 -1.014 0.297

Bond to hydrogen, length, relaxed length, force on H away from its neighbour:
C3–H15 1.080 1.086 0.313
C3–H16 1.056 1.088 1.168
O5–H17 0.899 0.966 4.037
C10–H18 1.010 1.080 2.986
C11–H19 0.981 1.080 4.607
C12–H20 1.148 1.080 -1.795
C13–H21 1.212 1.080 -3.179
C14–H22 1.044 1.078 1.442